Bond dissociation enthalpies (computed, gas phase, 298.15 K, from a machine-learned potential, ±0.019 eV)

FC1OC1Cl:

bond: radicals formed, bond dissociation enthalpy (eV)
C-F: fluorine atom ([F]) + ClC1[CH]O1, 5.257
C-Cl: FC1[CH]O1 + chlorine atom ([Cl]), 3.827
C-H: F[C]1OC1Cl + hydrogen atom ([H]), 4.661
C-H: FC1O[C]1Cl + hydrogen atom ([H]), 4.486

FCC1OC1C1CO1:

C-F: fluorine atom ([F]) + [CH2]C1OC1C1CO1, 4.713
C-C: [CH2]F + [CH]1OC1C1CO1, 4.200
C-C: FCC1[CH]O1 + [CH]1CO1, 4.378
C-H: F[CH]C1OC1C1CO1 + hydrogen atom ([H]), 4.238
C-H: FC[C]1OC1C1CO1 + hydrogen atom ([H]), 4.473
C-H: FCC1O[C]1C1CO1 + hydrogen atom ([H]), 4.408
C-H: FCC1OC1[C]1CO1 + hydrogen atom ([H]), 4.473
C-H: FCC1OC1C1[CH]O1 + hydrogen atom ([H]), 4.532